## Reaction enthalpies from bond strengths (calculated, gas phase, 298.15 K, bond dissociation enthalpies in kJ/mol, ±2 kJ/mol)

CC#Cc1ccn[nH]1 + [H][H] -> C#CC + c1cn[nH]c1; broken C-C in CC#Cc1ccn[nH]1 614, H-H in [H][H] 435; formed C-H in C#CC 558, C-H in c1cn[nH]c1 501; ΔH 1049 - 1059 = -10 kJ/mol

CC(=O)Cc1cc(C(C)(C)C)n[nH]1 + C -> CCc1cc(C(C)(C)C)n[nH]1 + CC=O; broken C-C in CC(=O)Cc1cc(C(C)(C)C)n[nH]1 300, C-H in C 438; formed C-C in CCc1cc(C(C)(C)C)n[nH]1 321, C-H in CC=O 373; ΔH 738 - 694 = 44 kJ/mol